## Electron affinities of radicals (calculated, gas phase, 298.15 K, ±0.6 kcal/mol)

radical: anion; electron affinity (kcal/mol)
COCc1ccc([CH]C(C)=O)cc1: COCc1ccc([CH-]C(C)=O)cc1; 49.9
[CH2]C(=O)Cc1ccc(COC)cc1: [CH2-]C(=O)Cc1ccc(COC)cc1; 48.4
COCc1ccc([NH])cc1: COCc1ccc([NH-])cc1; 41.2